# Computed conformers of C1CC[C@H](NC[C@H]2CCC[C@@H]3CCC[C@@H]3C2)SC1 (isolated molecules, atoms numbered as in the SMILES, hydrogens last, from a machine-learned potential, ±0.1 kcal/mol)

conformer	shape	energy above the lowest (kcal/mol)
1	C3-C4-N5-C6 172°; C4-N5-C6-C7 177°; N5-C6-C7-C8 161°; N5 on C4 equatorial	0.00
2	C3-C4-N5-C6 -63°; C4-N5-C6-C7 -179°; N5-C6-C7-C8 58°; N5 on C4 equatorial	1.44
3	C3-C4-N5-C6 162°; C4-N5-C6-C7 179°; N5-C6-C7-C8 167°; N5 on C4 equatorial	1.56
4	C3-C4-N5-C6 174°; C4-N5-C6-C7 -174°; N5-C6-C7-C8 -61°; N5 on C4 equatorial	1.72
5	C3-C4-N5-C6 137°; C4-N5-C6-C7 75°; N5-C6-C7-C8 60°; N5 on C4 equatorial	2.21